**Calculated enthalpies of isomers (isolated molecules, 298.15 K, from a machine-learned potential, ±1.3 kJ/mol)**

**C10H24ClN4O4PS**

isomer,enthalpy above the lowest of these (kJ/mol)
COCS(=O)(=O)[C@@]1(Cl)NC[C@@](C)([P@@](C)CN)[C@H](NO)N1C,15.5
COCS(=O)(=O)[C@@]1(Cl)NC[C@](C)([P@@](C)CN)[C@H](NO)N1C,5.1
COCS(=O)(=O)[C@@]1(Cl)NC[C@@](C)([P@](C)CN)[C@@H](NO)N1C,0.0

**C15H20N3O2P**

isomer,enthalpy above the lowest of these (kJ/mol)
C#CO/N=C(\CCO)c1cncc([P@@](C)[C@H](C=C)CN)c1,6.5
C#CO/N=C(\CCO)c1cncc([P@@](C)[C@@H](C=C)CN)c1,3.7
C#CO/N=C(/CCO)c1cncc([P@@](C)[C@@H](C=C)CN)c1,1.0
C#CO/N=C(/CCO)c1cncc([P@@](C)[C@H](C=C)CN)c1,0.0

**C14H16O3**

isomer,enthalpy above the lowest of these (kJ/mol)
C=C[C@@H](O/C=C\Cc1ccccc1)C(=O)OC,6.0
C=C[C@@H](O/C=C/Cc1ccccc1)C(=O)OC,0.0